**Calculated geometry (isolated molecules, Å, at the energy minimum)**

16
C5H6FNO2S
H -2.417 1.170 -0.425
C 1.677 -0.257 0.303
C 0.419 0.273 -0.372
H -0.455 -2.773 0.576
S -0.307 1.552 0.686
H 2.098 0.406 1.055
C 1.260 -1.600 0.914
N 0.023 -1.906 0.384
C -1.746 2.013 -0.295
H -1.436 2.400 -1.263
O 1.897 -2.275 1.675
C -0.511 -0.928 -0.440
H -2.242 2.801 0.266
O -1.540 -1.026 -1.056
H 0.629 0.667 -1.364
F 2.650 -0.518 -0.641

Structure: CS[C@@H]1C(=O)NC(=O)[C@H]1F

17
C5H7NO3S
O 2.225 1.167 0.084
C 0.891 1.233 0.485
H -0.089 -3.016 0.835
C -0.177 -2.716 -0.207
H -1.216 -2.507 -0.445
O -2.229 -0.462 0.468
C 0.193 -0.121 0.644
H 0.790 1.784 1.428
H 0.235 -0.533 1.649
N -1.221 1.375 -0.485
H 0.191 -3.519 -0.841
H -2.014 1.705 -1.010
C 0.024 1.955 -0.537
H 2.369 1.903 -0.523
O 0.383 2.864 -1.241
C -1.242 0.189 0.243
S 0.888 -1.301 -0.547

Structure: CS[C@@H]1C(=O)NC(=O)[C@@H]1O

21
C6H9NO3S2
H -1.083 -2.814 -2.202
H -2.812 -3.008 -1.828
H -0.379 2.782 2.379
H 1.344 2.317 2.195
C -0.195 0.425 0.656
C -1.994 -2.297 -1.916
H -2.249 -1.545 -2.659
N 1.591 -1.023 0.286
S 0.127 2.156 0.141
C 1.061 -0.194 1.248
C 0.507 2.847 1.749
C -0.469 -0.381 -0.615
H 0.756 3.889 1.562
H 2.472 -1.495 0.404
O 1.529 0.012 2.339
O 1.384 2.111 -0.638
H -1.014 0.434 1.374
S -1.822 -1.539 -0.291
H -0.706 0.236 -1.483
C 0.825 -1.142 -0.861
O 1.127 -1.771 -1.840

Structure: CS[C@@H]1C(=O)NC(=O)[C@H]1[S@@](C)=O

28
C11H12N2O2S
H 1.223 -1.964 0.499
H -4.989 0.514 -0.525
C 1.850 0.079 0.520
H 2.420 2.480 2.072
C -1.235 -1.224 1.046
S 1.057 1.690 0.250
H 1.867 3.764 0.982
C 0.993 -1.061 -0.076
N -4.651 -0.216 0.078
H -0.736 -1.686 1.889
C -1.169 -0.285 -1.153
O 4.195 0.545 -0.014
H 2.055 -0.044 1.582
H -0.628 -0.013 -2.048
C -3.268 -0.398 0.042
C 1.628 -1.309 -1.443
H -3.040 0.395 -1.940
C 3.138 0.030 -0.282
H 3.538 -0.802 -2.174
C -2.535 -0.053 -1.094
H -3.156 -1.283 1.997
C 2.281 2.760 1.029
H 3.233 2.727 0.508
C -0.496 -0.868 -0.080
H -5.035 -0.136 1.004
C -2.601 -0.994 1.114
N 2.876 -0.708 -1.420
O 1.185 -1.941 -2.364

Structure: CS[C@@H]1C(=O)NC(=O)[C@@H]1c1ccc(N)cc1

28
C11H10N2O4S
C -0.331 -1.360 1.335
C -0.304 -1.405 -0.208
C -0.303 -0.082 -0.922
H -2.508 2.309 -1.938
H 0.768 0.724 4.205
C 0.874 -2.325 -0.521
H 1.831 0.059 -1.154
O 0.646 4.232 -3.075
N -0.419 3.729 -2.749
C 0.848 1.796 -1.912
C 0.314 -0.141 3.728
H -1.186 -1.967 -0.528
S 0.553 0.099 1.957
N 1.154 -3.022 0.640
C 0.880 0.546 -1.310
C -1.523 0.553 -1.155
C 0.436 -2.605 1.746
C -1.574 1.803 -1.752
O -1.514 4.248 -2.906
O 1.434 -2.475 -1.575
H -1.337 -1.374 1.751
H 0.793 -1.050 4.075
H -2.445 0.066 -0.864
C -0.380 2.403 -2.118
H 1.837 -3.762 0.679
H -0.748 -0.163 3.965
H 1.751 2.299 -2.221
O 0.456 -3.133 2.829

Structure: CS[C@@H]1C(=O)NC(=O)[C@@H]1c1ccc([N+](=O)[O-])cc1